# Computed conformers (isolated molecules, atoms numbered as in the SMILES, hydrogens last, from a machine-learned potential, ±0.4 kJ/mol)

## C(=C\OC[C@@H]1CO1)/Cc1ccccc1

| conformer | shape | ΔE (kJ/mol) |
| --- | --- | --- |
| 1 | C1-C2-O3-C4 -2°; C2-O3-C4-C5 -177°; O3-C4-C5-C6 -95°; C2-C1-C8-C9 -117°; C1-C8-C9-C10 64° | 0.00 |
| 2 | C1-C2-O3-C4 0°; C2-O3-C4-C5 -179°; O3-C4-C5-C6 -94°; C2-C1-C8-C9 3°; C1-C8-C9-C10 88° | 1.23 |
| 3 | C1-C2-O3-C4 148°; C2-O3-C4-C5 -69°; O3-C4-C5-C6 153°; C2-C1-C8-C9 112°; C1-C8-C9-C10 123° | 2.58 |
| 4 | C1-C2-O3-C4 3°; C2-O3-C4-C5 -76°; O3-C4-C5-C6 173°; C2-C1-C8-C9 -3°; C1-C8-C9-C10 92° | 3.11 |
| 5 | C1-C2-O3-C4 5°; C2-O3-C4-C5 74°; O3-C4-C5-C6 -119°; C2-C1-C8-C9 117°; C1-C8-C9-C10 116° | 4.08 |

## C(=C/OCOc1ccccc1)/Cc1ccccc1

| conformer | shape | ΔE (kJ/mol) |
| --- | --- | --- |
| 1 | C1-C2-O3-C4 -147°; C2-O3-C4-O5 62°; O3-C4-O5-C6 64°; C4-O5-C6-C7 3°; C2-C1-C12-C13 125° | 0.00 |
| 2 | C1-C2-O3-C4 -148°; C2-O3-C4-O5 61°; O3-C4-O5-C6 63°; C4-O5-C6-C7 4°; C2-C1-C12-C13 122° | 0.23 |
| 3 | C1-C2-O3-C4 -173°; C2-O3-C4-O5 63°; O3-C4-O5-C6 73°; C4-O5-C6-C7 170°; C2-C1-C12-C13 -105° | 7.62 |
| 4 | C1-C2-O3-C4 -176°; C2-O3-C4-O5 159°; O3-C4-O5-C6 -74°; C4-O5-C6-C7 6°; C2-C1-C12-C13 96° | 14.52 |

## C(=C\OCOc1ccccc1)/Cc1ccccc1

| conformer | shape | ΔE (kJ/mol) |
| --- | --- | --- |
| 1 | C1-C2-O3-C4 -7°; C2-O3-C4-O5 69°; O3-C4-O5-C6 71°; C4-O5-C6-C7 -6°; C2-C1-C12-C13 118° | 0.00 |
| 2 | C1-C2-O3-C4 -10°; C2-O3-C4-O5 71°; O3-C4-O5-C6 73°; C4-O5-C6-C7 169°; C2-C1-C12-C13 -118° | 1.05 |
| 3 | C1-C2-O3-C4 -9°; C2-O3-C4-O5 70°; O3-C4-O5-C6 72°; C4-O5-C6-C7 -8°; C2-C1-C12-C13 119° | 1.71 |
| 4 | C1-C2-O3-C4 179°; C2-O3-C4-O5 63°; O3-C4-O5-C6 72°; C4-O5-C6-C7 -11°; C2-C1-C12-C13 118° | 4.70 |
| 5 | C1-C2-O3-C4 -8°; C2-O3-C4-O5 69°; O3-C4-O5-C6 74°; C4-O5-C6-C7 -14°; C2-C1-C12-C13 113° | 5.74 |

## C(=C\Oc1ccccc1)/OCOc1ccccc1

| conformer | shape | ΔE (kJ/mol) |
| --- | --- | --- |
| 1 | C1-C2-O3-C4 133°; C2-O3-C4-C5 166°; C2-C1-O10-C11 -7°; C1-O10-C11-O12 66°; O10-C11-O12-C13 73° | 0.00 |
| 2 | C1-C2-O3-C4 -138°; C2-O3-C4-C5 21°; C2-C1-O10-C11 -15°; C1-O10-C11-O12 70°; O10-C11-O12-C13 74° | 3.78 |
| 3 | C1-C2-O3-C4 -16°; C2-O3-C4-C5 123°; C2-C1-O10-C11 -136°; C1-O10-C11-O12 61°; O10-C11-O12-C13 70° | 10.45 |
| 4 | C1-C2-O3-C4 5°; C2-O3-C4-C5 84°; C2-C1-O10-C11 -12°; C1-O10-C11-O12 69°; O10-C11-O12-C13 70° | 11.29 |

## C(=C/c1ccccc1)/OCc1ccco1

| conformer | shape | ΔE (kJ/mol) |
| --- | --- | --- |
| 1 | C1-C2-C3-C4 177°; C2-C1-O9-C10 -172°; C1-O9-C10-C11 74°; O9-C10-C11-C12 96° | 0.00 |
| 2 | C1-C2-C3-C4 -178°; C2-C1-O9-C10 175°; C1-O9-C10-C11 -73°; O9-C10-C11-C12 -95° | 0.04 |
| 3 | C1-C2-C3-C4 -180°; C2-C1-O9-C10 168°; C1-O9-C10-C11 -77°; O9-C10-C11-C12 -5° | 0.84 |
| 4 | C1-C2-C3-C4 2°; C2-C1-O9-C10 163°; C1-O9-C10-C11 -79°; O9-C10-C11-C12 -2° | 0.88 |
| 5 | C1-C2-C3-C4 177°; C2-C1-O9-C10 -176°; C1-O9-C10-C11 -177°; O9-C10-C11-C12 -101° | 1.63 |

## C(=C/c1ccco1)/OCOc1ccccc1

| conformer | shape | ΔE (kJ/mol) |
| --- | --- | --- |
| 1 | C1-C2-C3-C4 -2°; C2-C1-O8-C9 -174°; C1-O8-C9-O10 64°; O8-C9-O10-C11 73°; C9-O10-C11-C12 168° | 0.00 |
| 2 | C1-C2-C3-C4 -1°; C2-C1-O8-C9 -177°; C1-O8-C9-O10 65°; O8-C9-O10-C11 73°; C9-O10-C11-C12 -12° | 0.02 |
| 3 | C1-C2-C3-C4 0°; C2-C1-O8-C9 179°; C1-O8-C9-O10 65°; O8-C9-O10-C11 74°; C9-O10-C11-C12 -14° | 0.11 |
| 4 | C1-C2-C3-C4 -1°; C2-C1-O8-C9 174°; C1-O8-C9-O10 63°; O8-C9-O10-C11 75°; C9-O10-C11-C12 -18° | 0.44 |
| 5 | C1-C2-C3-C4 179°; C2-C1-O8-C9 -174°; C1-O8-C9-O10 63°; O8-C9-O10-C11 72°; C9-O10-C11-C12 166° | 6.59 |